Bond strengths (computed, isolated molecules, 298.15 K, some bonds left out, ±0.02 eV)

**CCCC(=O)OOC**

bond	radicals formed	bond dissociation enthalpy (eV)
C-C	methyl radical, [CH3] + [CH2]CC(=O)OOC	3.909
C-C	ethyl radical, [CH2]C + [CH2]C(=O)OOC	3.737
C-O	CCC[C]=O + CO[O]	3.376
O-O	CCCC([O])=O + methoxy radical, C[O]	1.590
C-O	CCCC(=O)O[O] + methyl radical, [CH3]	3.221
C-H	[CH2]CCC(=O)OOC + hydrogen atom, [H]	4.415
C-H	C[CH]CC(=O)OOC + hydrogen atom, [H]	4.309
C-H	CC[CH]C(=O)OOC + hydrogen atom, [H]	4.104

**CCCOOC(C)=O**

bond	radicals formed	bond dissociation enthalpy (eV)
C-C	methyl radical, [CH3] + [CH2]COOC(C)=O	3.938
C-O	[CH2]CC + CC(=O)O[O]	3.314
O-O	CCC[O] + CC([O])=O	1.571
C-O	CCCO[O] + acetyl radical, C[C]=O	3.351
C-H	[CH2]CCOOC(C)=O + hydrogen atom, [H]	4.403
C-H	C[CH]COOC(C)=O + hydrogen atom, [H]	4.283
C-H	[CH2]C(=O)OOCCC + hydrogen atom, [H]	4.284

**COCCOOC(C)=O**

bond	radicals formed	bond dissociation enthalpy (eV)
C-O	methyl radical, [CH3] + CC(=O)OOCC[O]	3.691
C-O	methoxy radical, C[O] + [CH2]COOC(C)=O	3.785
C-O	[CH2]COC + CC(=O)O[O]	3.352
O-O	COCC[O] + CC([O])=O	1.617
C-O	COCCO[O] + acetyl radical, C[C]=O	3.418
C-H	[CH2]OCCOOC(C)=O + hydrogen atom, [H]	4.215
C-H	CO[CH]COOC(C)=O + hydrogen atom, [H]	4.069
C-H	[CH2]C(=O)OOCCOC + hydrogen atom, [H]	4.310

**COOC(=O)CB(O)O**

bond	radicals formed	bond dissociation enthalpy (eV)
C-O	methyl radical, [CH3] + [O]OC(=O)CB(O)O	3.204
O-O	methoxy radical, C[O] + [O]C(=O)CB(O)O	1.557
C-O	CO[O] + O=[C]CB(O)O	3.343
C-B	[CH2]C(=O)OOC + O[B]O	4.479
B-O	COOC(=O)C[B]O + hydroxyl radical, [OH]	6.539
C-H	COOC(=O)[CH]B(O)O + hydrogen atom, [H]	4.128
O-H	COOC(=O)CB([O])O + hydrogen atom, [H]	5.060

**COOC(=O)CC#N**

bond	radicals formed	bond dissociation enthalpy (eV)
C-O	methyl radical, [CH3] + N#CCC(=O)O[O]	3.287
O-O	methoxy radical, C[O] + N#CCC([O])=O	1.640
C-O	CO[O] + N#CC[C]=O	3.354
C-C	[CH2]C(=O)OOC + [C]#N	4.861
C-H	COOC(=O)[CH]C#N + hydrogen atom, [H]	3.959

**COOC(=O)CC(C)C**

bond	radicals formed	bond dissociation enthalpy (eV)
C-O	methyl radical, [CH3] + CC(C)CC(=O)O[O]	3.231
O-O	methoxy radical, C[O] + CC(C)CC([O])=O	1.592
C-O	CO[O] + CC(C)C[C]=O	3.380
C-C	[CH2]C(=O)OOC + isopropyl radical, C[CH]C	3.704
C-C	C[CH]CC(=O)OOC + methyl radical, [CH3]	3.867
C-H	COOC(=O)[CH]C(C)C + hydrogen atom, [H]	4.119
C-H	COOC(=O)C[C](C)C + hydrogen atom, [H]	4.215
C-H	[CH2]C(C)CC(=O)OOC + hydrogen atom, [H]	4.431

**COOC(=O)CC(F)F**

bond	radicals formed	bond dissociation enthalpy (eV)
C-O	methyl radical, [CH3] + [O]OC(=O)CC(F)F	3.291
O-O	methoxy radical, C[O] + [O]C(=O)CC(F)F	1.671
C-O	CO[O] + O=[C]CC(F)F	3.415
C-C	[CH2]C(=O)OOC + F[CH]F	3.933
C-F	COOC(=O)C[CH]F + fluorine atom, [F]	5.258
C-H	COOC(=O)[CH]C(F)F + hydrogen atom, [H]	4.296
C-H	COOC(=O)C[C](F)F + hydrogen atom, [H]	4.478